## Computed conformers (gas phase, atoms numbered as in the SMILES, hydrogens last, machine-learned potential, ±0.004 eV)

### OCCN1CCCc2c1cccc2C(F)(F)F

conformer	shape	relative energy (eV)
1	H18-O1-C2-C3 56°; O1-C2-C3-N4 -60°; C2-C3-N4-C5 -94°; C12-C13-C14-F15 128°	0.000
2	H18-O1-C2-C3 -57°; O1-C2-C3-N4 56°; C2-C3-N4-C5 -119°; C12-C13-C14-F15 127°	0.010
3	H18-O1-C2-C3 173°; O1-C2-C3-N4 -66°; C2-C3-N4-C5 86°; C12-C13-C14-F15 128°	0.045
4	H18-O1-C2-C3 79°; O1-C2-C3-N4 -57°; C2-C3-N4-C5 96°; C12-C13-C14-F15 129°	0.061
5	H18-O1-C2-C3 -58°; O1-C2-C3-N4 65°; C2-C3-N4-C5 76°; C12-C13-C14-F15 127°	0.066

### OCCN1CN[C@@H]2CC[C@@H](O)S[C@]21S

conformer	shape	relative energy (eV)
1	H15-O1-C2-C3 39°; O1-C2-C3-N4 -58°; C2-C3-N4-C5 -73°; C9-C10-O11-H29 -171°; S12-C13-S14-H30 57°; N6 on C7 equatorial; O11 on C10 equatorial; S14 on C13 axial; N4 on C13 equatorial; hydrogen bond O1-H···N4 2.29 Å	0.000
2	H15-O1-C2-C3 88°; O1-C2-C3-N4 -81°; C2-C3-N4-C5 -173°; C9-C10-O11-H29 -170°; S12-C13-S14-H30 68°; N6 on C7 equatorial; O11 on C10 equatorial; S14 on C13 axial; N4 on C13 equatorial	0.002
3	H15-O1-C2-C3 -54°; O1-C2-C3-N4 57°; C2-C3-N4-C5 -162°; C9-C10-O11-H29 175°; S12-C13-S14-H30 175°	0.055
4	H15-O1-C2-C3 -52°; O1-C2-C3-N4 57°; C2-C3-N4-C5 -163°; C9-C10-O11-H29 175°; S12-C13-S14-H30 44°	0.083
5	H15-O1-C2-C3 -48°; O1-C2-C3-N4 57°; C2-C3-N4-C5 -160°; C9-C10-O11-H29 -175°; S12-C13-S14-H30 -50°; N6 on C7 equatorial; O11 on C10 equatorial; S14 on C13 axial; N4 on C13 equatorial	0.119

### OCCN1CN[C@@H]2CC[C@H](O)S[C@@]21S

conformer	shape	relative energy (eV)
1	H15-O1-C2-C3 -176°; O1-C2-C3-N4 -178°; C2-C3-N4-C5 72°; C9-C10-O11-H29 -77°; S12-C13-S14-H30 -55°; N6 on C7 equatorial; O11 on C10 axial; S14 on C13 equatorial; N4 on C13 axial; hydrogen bond O11-H···N4 2.03 Å	0.000
2	H15-O1-C2-C3 37°; O1-C2-C3-N4 -56°; C2-C3-N4-C5 -71°; C9-C10-O11-H29 175°; S12-C13-S14-H30 175°; N6 on C7 axial; O11 on C10 equatorial; S14 on C13 axial; N4 on C13 equatorial; hydrogen bond O1-H···N4 2.25 Å	0.022
3	H15-O1-C2-C3 179°; O1-C2-C3-N4 -67°; C2-C3-N4-C5 81°; C9-C10-O11-H29 -76°; S12-C13-S14-H30 -41°; N6 on C7 equatorial; O11 on C10 axial; S14 on C13 equatorial; N4 on C13 axial; hydrogen bond O11-H···N4 2.01 Å	0.031
4	H15-O1-C2-C3 173°; O1-C2-C3-N4 59°; C2-C3-N4-C5 67°; C9-C10-O11-H29 -58°; S12-C13-S14-H30 57°; hydrogen bond O11-H···O1 1.92 Å	0.044
5	H15-O1-C2-C3 -69°; O1-C2-C3-N4 -179°; C2-C3-N4-C5 72°; C9-C10-O11-H29 -76°; S12-C13-S14-H30 -145°; N6 on C7 equatorial; O11 on C10 axial; S14 on C13 equatorial; N4 on C13 axial; hydrogen bond O11-H···N4 2.10 Å	0.051

### OCCN1CN[C@@H]2CC[C@H](O)S[C@]21S

conformer	shape	relative energy (eV)
1	H15-O1-C2-C3 39°; O1-C2-C3-N4 -57°; C2-C3-N4-C5 -75°; C9-C10-O11-H29 -171°; S12-C13-S14-H30 148°; N6 on C7 equatorial; O11 on C10 axial; S14 on C13 axial; N4 on C13 equatorial; hydrogen bond O1-H···N4 2.28 Å	0.000
2	H15-O1-C2-C3 -48°; O1-C2-C3-N4 57°; C2-C3-N4-C5 -159°; C9-C10-O11-H29 -173°; S12-C13-S14-H30 156°; N6 on C7 equatorial; O11 on C10 axial; S14 on C13 axial; N4 on C13 equatorial	0.036
3	H15-O1-C2-C3 -179°; O1-C2-C3-N4 -66°; C2-C3-N4-C5 -69°; C9-C10-O11-H29 -176°; S12-C13-S14-H30 -49°; N6 on C7 equatorial; O11 on C10 axial; S14 on C13 axial; N4 on C13 equatorial	0.103
4	H15-O1-C2-C3 -66°; O1-C2-C3-N4 -178°; C2-C3-N4-C5 -72°; C9-C10-O11-H29 -172°; S12-C13-S14-H30 147°; N6 on C7 equatorial; O11 on C10 axial; S14 on C13 axial; N4 on C13 equatorial	0.132
5	H15-O1-C2-C3 -46°; O1-C2-C3-N4 55°; C2-C3-N4-C5 -160°; C9-C10-O11-H29 -177°; S12-C13-S14-H30 -47°; N6 on C7 equatorial; O11 on C10 axial; S14 on C13 axial; N4 on C13 equatorial	0.146

### OCCN1CNc2cncnc2C1

conformer	shape	relative energy (eV)
1	H14-O1-C2-C3 33°; O1-C2-C3-N4 -52°; C2-C3-N4-C5 -70°; hydrogen bond O1-H···N4 2.22 Å	0.000
2	H14-O1-C2-C3 39°; O1-C2-C3-N4 -54°; C2-C3-N4-C5 163°; hydrogen bond O1-H···N4 2.25 Å	0.014
3	H14-O1-C2-C3 -61°; O1-C2-C3-N4 77°; C2-C3-N4-C5 -72°	0.025
4	H14-O1-C2-C3 -40°; O1-C2-C3-N4 54°; C2-C3-N4-C5 79°; hydrogen bond O1-H···N4 2.25 Å	0.046
5	H14-O1-C2-C3 -15°; O1-C2-C3-N4 84°; C2-C3-N4-C5 -48°	0.069

### OCCN1COC[C@@H]1C[C@@H]1CCC[C@H](B(O)O)[C@H]1OC(F)(F)F

conformer	shape	relative energy (eV)
1	H24-O1-C2-C3 -39°; O1-C2-C3-N4 56°; C2-C3-N4-C5 77°; C7-C8-C9-C10 84°; C8-C9-C10-C11 -60°; C9 on C10 equatorial; B15 on C14 equatorial; O19 on C18 equatorial; hydrogen bond O1-H···N4 2.25 Å	0.000
2	H24-O1-C2-C3 68°; O1-C2-C3-N4 66°; C2-C3-N4-C5 90°; C7-C8-C9-C10 -169°; C8-C9-C10-C11 -58°; C9 on C10 equatorial; B15 on C14 equatorial; O19 on C18 equatorial	0.142
3	H24-O1-C2-C3 68°; O1-C2-C3-N4 175°; C2-C3-N4-C5 71°; C7-C8-C9-C10 -65°; C8-C9-C10-C11 -100°; C9 on C10 equatorial; B15 on C14 equatorial; O19 on C18 equatorial	0.166
4	H24-O1-C2-C3 -179°; O1-C2-C3-N4 -177°; C2-C3-N4-C5 170°; C7-C8-C9-C10 91°; C8-C9-C10-C11 -62°; C9 on C10 equatorial; B15 on C14 equatorial; O19 on C18 equatorial	0.252
5	H24-O1-C2-C3 179°; O1-C2-C3-N4 74°; C2-C3-N4-C5 164°; C7-C8-C9-C10 -59°; C8-C9-C10-C11 -92°; C9 on C10 equatorial; B15 on C14 equatorial; O19 on C18 equatorial	0.317